Conformers of C/N=C(\CC(N)=O)C(F)(F)F (computed, gas phase, atoms numbered as in the SMILES, hydrogens last, machine-learned potential, ±0.1 kcal/mol)

{"conformer": "1", "shape": "N2-C3-C4-C5 69°; C3-C4-C5-N6 67°; C4-C5-N6-H17 -2°; N2-C3-C8-F9 -4°", "delta_e_kcal_per_mol": 0.00}
{"conformer": "2", "shape": "N2-C3-C4-C5 71°; C3-C4-C5-N6 72°; C4-C5-N6-H17 -6°; N2-C3-C8-F9 -6°", "delta_e_kcal_per_mol": 0.01}

18
C/N=C(\CC(N)=O)C(F)(F)F conformer 1, 0.00 kcal/mol
C -2.112 0.041 0.927
N -1.483 0.736 -0.181
C -0.223 0.789 -0.257
C 0.807 0.218 0.696
C 0.845 -1.307 0.674
N 1.291 -1.852 -0.483
O 0.500 -1.971 1.630
C 0.354 1.531 -1.447
F -0.547 1.957 -2.304
F 1.075 2.583 -1.036
F 1.211 0.725 -2.119
H -2.570 -0.865 0.533
H -2.915 0.672 1.303
H -1.442 -0.239 1.739
H 0.573 0.512 1.715
H 1.792 0.610 0.446
H 1.539 -1.288 -1.274
H 1.307 -2.852 -0.560

18
C/N=C(\CC(N)=O)C(F)(F)F conformer 2, 0.01 kcal/mol
C 0.335 -1.904 -1.303
N 0.553 -0.484 -1.508
C -0.031 0.360 -0.772
C -1.007 0.117 0.362
C -0.331 -0.483 1.592
N 0.461 0.370 2.285
O -0.502 -1.640 1.917
C 0.248 1.822 -1.065
F 1.177 2.020 -1.975
F -0.871 2.440 -1.465
F 0.644 2.453 0.067
H -0.418 -2.156 -0.558
H 1.284 -2.340 -0.994
H 0.079 -2.341 -2.265
H -1.773 -0.586 0.048
H -1.492 1.054 0.631
H 0.657 1.294 1.949
H 0.987 0.003 3.056